Bonds broken and formed, calculated (isolated molecules, 298.15 K, bond dissociation enthalpies in kcal/mol, machine-learned potential, ±0.6 kcal/mol)

C=Cc1ccc2cccc(C=C)c2c1 + hydrogen bromide, Br -> C=Cc1ccc2cccc(Br)c2c1 + ethylene, C=C: ΔH 9.2 kcal/mol
  broken: C-C in C=Cc1ccc2cccc(C=C)c2c1 114.9, Br-H in hydrogen bromide, Br 87.2
  formed: C-Br in C=Cc1ccc2cccc(Br)c2c1 82.4, C-H in ethylene, C=C 110.5